**Heats of reaction (calculated, gas phase, 298.15 K, ±3 kJ/mol)**

| reaction | type | ΔH (kJ/mol) |
| --- | --- | --- |
| C=C(COC=COC)c1ccc(Cl)cc1 + hydrogen ([H][H]) → C=C(COCCOC)c1ccc(Cl)cc1 | hydrogenation of the C=C bond | -114 |